# Calculated interaction energies (gas phase, molecules kept rigid in the shapes that they have in contact, zero with the same shapes far apart, ±0.1 kcal/mol)

## CC[C@@H](O)Cl and OC=O, H···O

distance (Å): energy (kcal/mol)
- 1.45: -2.7
- 1.65: -7.8
- 1.85: -8.9
- 2.05: -8.3
- 2.25: -7.2
- 2.55: -5.4
- 2.85: -4.0
- 3.35: -2.4
- 3.85: -1.5
- 4.85: -0.7
- 5.85: -0.4
- 7.85: -0.1

## OB(O)[C@@H]1CO1 and OC=O, O···H

- 1.33: -2.0
- 1.53: -12.6
- 1.73: -14.8
- 1.93: -13.7
- 2.13: -11.6
- 2.43: -8.4
- 2.73: -5.9
- 3.23: -3.3
- 3.73: -1.9
- 4.73: -0.7
- 5.73: -0.3
- 7.73: -0.1

## bromide ([Br-]) and fluoromethane (CF), Br···C

- 2.96: -6.8
- 3.16: -8.5
- 3.36: -9.0
- 3.56: -8.7
- 3.76: -8.2
- 4.06: -7.2
- 4.36: -6.3
- 4.86: -5.0
- 5.36: -4.1
- 6.36: -2.8
- 7.36: -2.1
- 9.36: -1.3

## C[SiH2]C#N and toluene (Cc1ccccc1), Si···C

- 3.36: -2.6
- 3.56: -4.5
- 3.76: -4.9
- 3.96: -4.7
- 4.16: -4.1
- 4.46: -3.3
- 4.76: -2.5
- 5.26: -1.5
- 5.76: -1.0
- 6.76: -0.4
- 7.76: -0.2
- 9.76: 0.0

## C#C[C@@H](O)C=C and methylamine (CN), H···N

- 1.46: -3.1
- 1.66: -8.7
- 1.86: -9.9
- 2.06: -9.3
- 2.26: -8.0
- 2.56: -5.9
- 2.86: -4.2
- 3.36: -2.4
- 3.86: -1.3
- 4.86: -0.5
- 5.86: -0.2
- 7.86: -0.1

## C/N=C(/C)CO and ammonia (N), H···N

- 1.55: -4.5
- 1.75: -8.6
- 1.95: -9.5
- 2.15: -9.0
- 2.35: -7.9
- 2.65: -6.2
- 2.95: -4.7
- 3.45: -2.9
- 3.95: -1.7
- 4.95: -0.7
- 5.95: -0.3
- 7.95: -0.1